## Calculated geometry (gas phase, Å, at the energy minimum)

### COCCOC(=O)CN, C5H11NO3

Rotational constants (GHz): 3.347, 0.729, 0.692

20
C5H11NO3
N 1.1888 -3.3414 1.2309
H 0.3523 2.5108 -1.0858
H -0.1264 -3.3020 -0.3879
H 0.5828 1.4194 0.2913
H -2.5569 2.9512 0.9774
H -0.6772 -2.4311 1.0156
H 1.0302 0.3959 -1.9731
C 0.0316 0.4599 -1.5460
H -1.1371 3.8001 0.3275
C -1.5036 2.8524 0.7342
O -0.2981 -0.7860 -0.9146
O -1.3837 1.8141 -0.2098
C -0.0419 1.6168 -0.5854
C 0.2092 -2.6537 0.4216
H 1.4994 -2.7349 1.9783
H -0.7098 0.5789 -2.3309
O 1.7866 -0.8886 -0.0684
C 0.6822 -1.3536 -0.1975
H 2.0139 -3.5320 0.6778
H -0.9423 2.6235 1.6449

### COCCOC(=O)CS(C)(=O)=O, C6H12O5S

Rotational constants (GHz): 1.205, 0.657, 0.530

24
C6H12O5S
C -1.9118 0.3944 1.4043
C 0.0060 -1.7491 0.2188
S -0.4020 0.0385 2.2411
H -2.1984 1.3854 1.7496
C 1.2526 0.3504 -1.8400
O -0.9599 -2.0554 -0.4291
O -0.0253 0.8183 -1.4784
H 0.9711 -1.8183 2.1566
H -0.7616 -2.2876 2.1436
H -1.0482 2.5123 -1.0612
H 0.4419 -1.6168 -2.1863
H -2.6596 -0.3395 1.6905
O 0.6107 0.9181 1.7384
O 1.2105 -1.4387 -0.2692
H 2.0156 0.7976 -1.1942
H 0.2782 2.7321 -2.2185
O -0.6579 -0.0319 3.6483
C -0.0076 -1.6313 1.7196
C 1.2769 -1.1456 -1.6745
H -1.7331 0.3869 0.3324
H 2.2193 -1.5559 -2.0268
H 1.4801 0.6083 -2.8815
C -0.0295 2.2206 -1.3021
H 0.6319 2.5070 -0.4817